# Bond dissociation enthalpy by substituent (calculated, gas phase, 298.15 K, machine-learned potential, ±0.5 kcal/mol)

substituent: molecule, product, bond dissociation enthalpy (kcal/mol)
- isopropyl: CC(C)CC(C)CC(N)=O, [CH2]C(CC(N)=O)CC(C)C + [H], 101.5
- methylthio: CSCC(C)CC(N)=O, [CH2]C(CSC)CC(N)=O + [H], 102.2
- vinyl: C=CCC(C)CC(N)=O, [CH2]C(CC=C)CC(N)=O + [H], 101.5
- formyl: CC(CC=O)CC(N)=O, [CH2]C(CC=O)CC(N)=O + [H], 101.8
- nitro: CC(CC(N)=O)C[N+](=O)[O-], [CH2]C(CC(N)=O)C[N+](=O)[O-] + [H], 102.3
- bromo: CC(CBr)CC(N)=O, [CH2]C(CBr)CC(N)=O + [H], 102.4
- chloro: CC(CCl)CC(N)=O, [CH2]C(CCl)CC(N)=O + [H], 102.2
- methylsulfonyl: CC(CC(N)=O)CS(C)(=O)=O, [CH2]C(CC(N)=O)CS(C)(=O)=O + [H], 102.1
- ethyl: CCCC(C)CC(N)=O, [CH2]C(CCC)CC(N)=O + [H], 101.4
- acetyl: CC(=O)CC(C)CC(N)=O, [CH2]C(CC(C)=O)CC(N)=O + [H], 101.8
- phenyl: CC(CC(N)=O)Cc1ccccc1, [CH2]C(CC(N)=O)Cc1ccccc1 + [H], 101.8
- dimethylamino: CC(CC(N)=O)CN(C)C, [CH2]C(CC(N)=O)CN(C)C + [H], 102.7
- carbamoyl: CC(CC(N)=O)CC(N)=O, [CH2]C(CC(N)=O)CC(N)=O + [H], 102.0
- cyclopropyl: CC(CC(N)=O)CC1CC1, [CH2]C(CC(N)=O)CC1CC1 + [H], 101.5
- methoxycarbonyl: COC(=O)CC(C)CC(N)=O, [CH2]C(CC(N)=O)CC(=O)OC + [H], 101.9
- methoxy: COCC(C)CC(N)=O, [CH2]C(COC)CC(N)=O + [H], 102.6
- H: CC(C)CC(N)=O, [CH2]C(C)CC(N)=O + [H], 101.9
- methyl: CCC(C)CC(N)=O, [CH2]C(CC)CC(N)=O + [H], 101.4
- amino: CC(CN)CC(N)=O, [CH2]C(CN)CC(N)=O + [H], 101.5
- acetoxy: CC(=O)OCC(C)CC(N)=O, [CH2]C(COC(C)=O)CC(N)=O + [H], 102.7
- mercapto: CC(CS)CC(N)=O, [CH2]C(CS)CC(N)=O + [H], 101.5
- trifluoromethyl: CC(CC(N)=O)CC(F)(F)F, [CH2]C(CC(N)=O)CC(F)(F)F + [H], 102.0
- benzyl: CC(CCc1ccccc1)CC(N)=O, [CH2]C(CCc1ccccc1)CC(N)=O + [H], 101.0
- carboxy: CC(CC(N)=O)CC(=O)O, [CH2]C(CC(N)=O)CC(=O)O + [H], 101.9
- aminomethyl: CC(CCN)CC(N)=O, [CH2]C(CCN)CC(N)=O + [H], 101.5
- hydroxymethyl: CC(CCO)CC(N)=O, [CH2]C(CCO)CC(N)=O + [H], 101.8
- ethynyl: C#CCC(C)CC(N)=O, C#CCC([CH2])CC(N)=O + [H], 102.2
- tert-butyl: CC(CC(N)=O)CC(C)(C)C, [CH2]C(CC(N)=O)CC(C)(C)C + [H], 101.1
- hydroxy: CC(CO)CC(N)=O, [CH2]C(CO)CC(N)=O + [H], 101.7
- acetamido: CC(=O)NCC(C)CC(N)=O, [CH2]C(CNC(C)=O)CC(N)=O + [H], 102.0
- cyano: CC(CC#N)CC(N)=O, [CH2]C(CC#N)CC(N)=O + [H], 102.4
- fluoro: CC(CF)CC(N)=O, [CH2]C(CF)CC(N)=O + [H], 102.2

- acetamido: CC(=O)Nc1cnc(C#N)cn1, CC(=O)Nc1[c]nc(C#N)cn1 + [H], 109.3
- fluoro: N#Cc1cnc(F)cn1, N#Cc1cnc(F)[c]n1 + [H], 109.3
- dimethylamino: CN(C)c1cnc(C#N)cn1, CN(C)c1[c]nc(C#N)cn1 + [H], 104.3
- hydroxy: N#Cc1cnc(O)cn1, N#Cc1cnc(O)[c]n1 + [H], 108.9
- nitro: N#Cc1cnc([N+](=O)[O-])cn1, N#Cc1cnc([N+](=O)[O-])[c]n1 + [H], 110.6
- methylthio: CSc1cnc(C#N)cn1, CSc1[c]nc(C#N)cn1 + [H], 107.8
- isopropyl: CC(C)c1cnc(C#N)cn1, CC(C)c1[c]nc(C#N)cn1 + [H], 107.7
- carboxy: N#Cc1cnc(C(=O)O)cn1, N#Cc1cnc(C(=O)O)[c]n1 + [H], 111.1
- hydroxymethyl: N#Cc1cnc(CO)cn1, N#Cc1cnc(CO)[c]n1 + [H], 107.9
- acetoxy: CC(=O)Oc1cnc(C#N)cn1, CC(=O)Oc1[c]nc(C#N)cn1 + [H], 108.8
- tert-butyl: CC(C)(C)c1cnc(C#N)cn1, CC(C)(C)c1[c]nc(C#N)cn1 + [H], 107.0
- cyano: N#Cc1cnc(C#N)cn1, N#Cc1[c]nc(C#N)cn1 + [H], 109.8
- amino: N#Cc1cnc(N)cn1, N#Cc1cnc(N)[c]n1 + [H], 106.3
- benzyl: N#Cc1cnc(Cc2ccccc2)cn1, N#Cc1cnc(Cc2ccccc2)[c]n1 + [H], 107.8
- acetyl: CC(=O)c1cnc(C#N)cn1, CC(=O)c1[c]nc(C#N)cn1 + [H], 110.1
- mercapto: N#Cc1cnc(S)cn1, N#Cc1cnc(S)[c]n1 + [H], 108.0
- methoxycarbonyl: COC(=O)c1cnc(C#N)cn1, COC(=O)c1[c]nc(C#N)cn1 + [H], 110.1
- methoxy: COc1cnc(C#N)cn1, COc1[c]nc(C#N)cn1 + [H], 108.4
- cyclopropyl: N#Cc1cnc(C2CC2)cn1, N#Cc1cnc(C2CC2)[c]n1 + [H], 107.8
- methylsulfonyl: CS(=O)(=O)c1cnc(C#N)cn1, CS(=O)(=O)c1[c]nc(C#N)cn1 + [H], 110.9
- vinyl: C=Cc1cnc(C#N)cn1, C=Cc1[c]nc(C#N)cn1 + [H], 107.3
- carbamoyl: N#Cc1cnc(C(N)=O)cn1, N#Cc1cnc(C(N)=O)[c]n1 + [H], 110.8
- trifluoromethyl: N#Cc1cnc(C(F)(F)F)cn1, N#Cc1cnc(C(F)(F)F)[c]n1 + [H], 109.7
- ethyl: CCc1cnc(C#N)cn1, CCc1[c]nc(C#N)cn1 + [H], 107.8
- ethynyl: C#Cc1cnc(C#N)cn1, C#Cc1[c]nc(C#N)cn1 + [H], 109.0
- formyl: N#Cc1cnc(C=O)cn1, N#Cc1cnc(C=O)[c]n1 + [H], 110.1
- aminomethyl: N#Cc1cnc(CN)cn1, N#Cc1cnc(CN)[c]n1 + [H], 107.9
- chloro: N#Cc1cnc(Cl)cn1, N#Cc1cnc(Cl)[c]n1 + [H], 109.5
- bromo: N#Cc1cnc(Br)cn1, N#Cc1cnc(Br)[c]n1 + [H], 109.6
- H: N#Cc1cnccn1, N#Cc1cnc[c]n1 + [H], 108.5
- phenyl: N#Cc1cnc(-c2ccccc2)cn1, N#Cc1cnc(-c2ccccc2)[c]n1 + [H], 106.1

- amino: Nc1cc(N)[nH]n1, Nc1[c]c(N)[nH]n1 + [H], 120.6
- methoxycarbonyl: COC(=O)c1cc(N)[nH]n1, COC(=O)c1[c]c(N)[nH]n1 + [H], 122.1
- carboxymethyl: Nc1cc(CC(=O)O)n[nH]1, Nc1[c]c(CC(=O)O)n[nH]1 + [H], 121.6
- 4-nitrophenyl: Nc1cc(-c2ccc([N+](=O)[O-])cc2)n[nH]1, Nc1[c]c(-c2ccc([N+](=O)[O-])cc2)n[nH]1 + [H], 120.4
- tert-butyl: CC(C)(C)c1cc(N)[nH]n1, CC(C)(C)c1[c]c(N)[nH]n1 + [H], 120.0
- fluoromethyl: Nc1cc(CF)n[nH]1, Nc1[c]c(CF)n[nH]1 + [H], 121.0
- nitro: Nc1cc([N+](=O)[O-])n[nH]1, Nc1[c]c([N+](=O)[O-])n[nH]1 + [H], 123.1
- isopropyl: CC(C)c1cc(N)[nH]n1, CC(C)c1[c]c(N)[nH]n1 + [H], 120.1
- acetyl: CC(=O)c1cc(N)[nH]n1, CC(=O)c1[c]c(N)[nH]n1 + [H], 122.2
- trifluoromethyl: Nc1cc(C(F)(F)F)n[nH]1, Nc1[c]c(C(F)(F)F)n[nH]1 + [H], 122.0
- benzyl: Nc1cc(Cc2ccccc2)n[nH]1, Nc1[c]c(Cc2ccccc2)n[nH]1 + [H], 120.7
- aminomethyl: NCc1cc(N)[nH]n1, NCc1[c]c(N)[nH]n1 + [H], 120.4
- H: Nc1ccn[nH]1, Nc1[c]cn[nH]1 + [H], 120.6
- ethyl: CCc1cc(N)[nH]n1, CCc1[c]c(N)[nH]n1 + [H], 120.2
- dimethylamino: CN(C)c1cc(N)[nH]n1, CN(C)c1[c]c(N)[nH]n1 + [H], 120.0
- chloro: Nc1cc(Cl)n[nH]1, Nc1[c]c(Cl)n[nH]1 + [H], 122.1